Geometry and vibrations, computed (gas phase, Å, at the energy minimum)

**BrCCC1CCC1, C6H11Br**

Harmonic vibrations (cm^-1): 49, 90, 158, 181, 277, 410, 446, 585, 612, 745, 790, 850, 909, 915, 938, 966, 981, 1023, 1060, 1114, 1146, 1179, 1211, 1227, 1259, 1267, 1267, 1279, 1296, 1307, 1359, 1410, 1476, 1484, 1486, 1491, 1518, 3010, 3042, 3052, 3065, 3071, 3076, 3099, 3112, 3116, 3133, 3164
Zero-point energy: 416.9 kJ/mol
Entropy at 298.15 K (vibrations below 60 cm^-1 counted as 60): 375.1 J/(mol K)
Rotational constants (GHz): 4.482, 0.712, 0.690

18
BrCCC1CCC1
Br -2.662 -0.286 2.086
C -1.967 1.003 0.797
C -1.307 0.323 -0.383
C -0.053 -0.438 -0.016
C 0.863 -0.954 -1.148
C 2.075 -0.604 -0.258
C 1.157 0.354 0.532
H -1.266 1.618 1.355
H -2.824 1.600 0.504
H -1.044 1.111 -1.097
H -2.025 -0.334 -0.878
H -0.294 -1.255 0.665
H 0.811 -0.294 -2.015
H 0.742 -1.984 -1.475
H 2.372 -1.454 0.354
H 2.957 -0.186 -0.737
H 1.182 1.359 0.104
H 1.285 0.421 1.610

**BrCCOc1ccccc1, C8H9BrO**

Harmonic vibrations (cm^-1): 37, 78, 93, 147, 208, 239, 290, 420, 465, 514, 573, 622, 701, 702, 764, 801, 834, 843, 901, 979, 998, 1014, 1024, 1044, 1080, 1105, 1108, 1171, 1195, 1212, 1245, 1279, 1312, 1330, 1360, 1415, 1492, 1497, 1524, 1537, 1638, 1653, 3026, 3077, 3115, 3186, 3186, 3192, 3206, 3213, 3220
Zero-point energy: 399.9 kJ/mol
Entropy at 298.15 K (vibrations below 60 cm^-1 counted as 60): 413.8 J/(mol K)
Rotational constants (GHz): 4.085, 0.284, 0.267

19
BrCCOc1ccccc1
Br -1.744 -3.318 -2.949
C -1.945 -2.302 -1.311
C -0.768 -1.371 -1.161
O -1.002 -0.648 0.033
C -0.058 0.265 0.405
C -0.319 0.954 1.589
C 0.581 1.900 2.049
C 1.749 2.171 1.337
C 2.000 1.481 0.161
C 1.103 0.525 -0.316
H -2.878 -1.755 -1.389
H -1.996 -3.017 -0.498
H -0.703 -0.696 -2.017
H 0.162 -1.941 -1.093
H -1.229 0.731 2.128
H 0.371 2.430 2.967
H 2.449 2.909 1.698
H 2.902 1.680 -0.401
H 1.322 0.002 -1.234